Isomers of C8H14BFO2, calculated (gas phase, 298.15 K, ±0.2 kcal/mol)

isomer: enthalpy above the lowest of these (kcal/mol)
C=C[C@@H](CF)C[C@H](C=C)B(O)O: 1.9
C=C[C@@H](CF)C[C@@H](C=C)B(O)O: 0.0